Computed bonds broken and formed (isolated molecules, 298.15 K, bond dissociation enthalpies in kJ/mol, from a machine-learned potential, ±3 kJ/mol)

CC(=O)Oc1c[nH]c2ccccc12 + CCl (chloromethane) -> C (methane) + CC(=O)Oc1c[nH]c2cc(Cl)ccc12; broken H-C in CC(=O)Oc1c[nH]c2ccccc12 472.6, C-Cl in CCl (chloromethane) 349.7; formed H-C in C (methane) 438.0, C-Cl in CC(=O)Oc1c[nH]c2cc(Cl)ccc12 406.5; ΔH 822.3 - 844.5 = -22.2 kJ/mol